**Enthalpies of isomers of C10H13N3O2S, calculated (isolated molecules, 298.15 K, machine-learned potential, ±0.3 kcal/mol)**

isomer,ΔH relative to the lowest isomer listed (kcal/mol)
CC(=O)N[C@]12SCC[C@@H]1OCc1n[nH]cc12,4.1
CC(=O)N[C@]12SCC[C@H]1OCc1n[nH]cc12,0.0